# Electron affinities of radicals (computed, gas phase, 298.15 K, from a machine-learned potential, ±0.5 kcal/mol)

radical	anion	electron affinity (kcal/mol)
[O]Cc1cccc(OCO)c1	[O-]Cc1cccc(OCO)c1	55.3